Calculated geometry (isolated molecules, Å, at the energy minimum)

22
C9H9FO3
C 2.887 0.008 -1.473
C 0.527 -2.068 0.458
H 3.372 0.893 -1.080
C -1.812 1.904 1.554
H -0.350 -2.561 0.039
C -2.119 0.989 -0.611
O 2.080 -0.495 -0.399
F -2.080 2.857 2.460
C -2.413 1.984 0.307
H 2.258 0.256 -2.324
H -1.048 -0.812 -1.044
C 1.381 -1.585 -0.701
H -0.497 0.858 2.886
H -3.082 2.799 0.079
C -0.949 0.890 1.907
C -0.671 -0.100 0.966
O 0.183 -1.075 1.390
O 1.427 -2.163 -1.757
C -1.251 -0.057 -0.299
H 3.620 -0.737 -1.772
H -2.568 1.021 -1.593
H 1.107 -2.806 1.009
SMILES: COC(=O)COc1cccc(F)c1

30
C11H15NO3
H -1.104 -3.466 1.744
H 0.906 0.669 -0.020
H -1.112 -0.481 -4.171
N -1.050 1.098 1.711
C 0.890 -1.474 -0.092
C -0.667 -2.561 1.346
C 1.446 0.339 -2.429
H 0.771 2.177 1.932
O 0.533 -0.434 -3.011
C -1.125 -1.333 1.812
C -0.436 0.276 -3.792
C 0.456 -0.233 0.357
H -1.903 -1.313 2.557
H -0.717 3.137 1.845
H -0.071 2.404 0.389
H 3.233 -0.787 -2.229
H -2.751 0.565 2.812
H -1.297 0.782 3.800
H 0.050 0.805 -4.607
C -1.841 1.151 2.923
H 0.693 -3.602 0.027
H -0.967 0.989 -3.167
O 1.883 -1.630 -1.021
O 1.525 1.534 -2.570
C 2.421 -0.462 -1.582
H -2.134 2.182 3.103
C -0.215 2.255 1.457
C -0.579 -0.145 1.309
C 0.333 -2.653 0.393
H 2.827 0.212 -0.826
SMILES: COC(=O)COc1cccc(N(C)C)c1

24
C9H11NO3
C -0.037 0.823 2.560
C 0.717 0.987 -0.140
C -0.593 0.682 0.217
C 1.285 1.130 2.214
O 0.344 -0.571 -3.475
H -2.193 0.400 -2.587
C -0.357 -0.652 -2.498
H -1.375 0.825 4.086
H 0.186 -3.607 -1.396
N -0.397 0.682 3.901
H 2.019 1.299 2.990
H 1.033 1.055 -1.169
H -0.773 1.418 -2.321
H 0.178 1.206 4.538
C -1.256 0.483 -2.039
H 0.142 -3.149 -3.123
O -1.599 0.449 -0.679
H 2.664 1.446 0.618
C 0.381 -2.821 -2.115
H -1.995 0.352 1.790
O -0.469 -1.733 -1.731
H 1.422 -2.511 -2.076
C 1.642 1.208 0.880
C -0.969 0.599 1.554
SMILES: COC(=O)COc1cccc(N)c1

23
C9H10O4
C 0.895 -0.013 0.531
C -0.827 0.179 2.130
H 0.914 2.468 -1.751
C 1.974 -0.759 0.058
H 2.254 -1.664 0.582
H -3.063 -1.923 -1.003
H -0.327 1.750 0.232
O 0.289 -0.521 1.644
C 2.287 0.836 -1.730
O 3.725 -1.020 -1.569
C -2.048 0.137 1.227
H 2.837 1.148 -2.604
H -3.193 -0.144 -1.096
H -1.096 -0.301 3.069
O -2.904 0.984 1.252
H 3.889 -1.788 -1.018
C 2.662 -0.331 -1.065
C 1.214 1.561 -1.245
H -4.122 -1.028 0.127
C -3.194 -1.008 -0.438
H -0.601 1.227 2.328
C 0.504 1.155 -0.114
O -2.071 -0.944 0.452
SMILES: COC(=O)COc1cccc(O)c1

28
C10H12O5S
H 2.634 -3.521 -2.675
H -0.596 -0.307 -0.715
C 0.199 1.704 -0.485
O 2.300 -0.579 -0.464
H -0.868 3.919 1.846
C -1.468 -1.463 2.520
H 0.758 3.707 -0.011
H -1.331 -0.805 3.373
H 0.230 0.235 -2.659
H -2.351 1.990 2.424
O -3.669 -0.196 1.990
C 2.599 -2.797 -1.870
S -2.485 -0.650 1.325
C -1.628 1.924 1.625
O 1.113 1.710 -1.494
C 1.206 0.565 -2.296
H -0.516 -1.715 2.059
H 1.808 0.842 -3.159
C -0.801 2.994 1.292
O -2.572 -1.506 0.177
C 0.108 2.886 0.252
C -0.621 0.626 -0.174
C -1.516 0.758 0.884
C 1.891 -0.591 -1.592
H 2.012 -3.177 -1.038
H 3.599 -2.554 -1.523
H -2.005 -2.363 2.812
O 1.970 -1.634 -2.425
SMILES: COC(=O)COc1cccc(S(C)(=O)=O)c1

23
C9H10O3S
H -0.635 0.016 3.123
C -0.038 1.361 -1.993
H 0.841 -1.239 0.025
C 1.190 1.995 -2.054
S 3.581 -0.281 0.217
O -1.411 -0.366 -1.234
C -0.167 0.194 -1.241
H -0.904 1.747 -2.511
H -0.887 -2.317 -0.746
H -1.963 1.197 2.950
C 0.924 -0.334 -0.558
C -1.455 -1.319 1.037
O -1.109 -2.194 1.789
C -1.666 0.165 2.814
C 2.156 0.323 -0.628
C 2.295 1.487 -1.375
H -2.311 -0.503 3.378
H 1.295 2.900 -2.635
H -2.597 -1.871 -0.663
H 2.992 -1.337 0.785
H 3.249 1.991 -1.425
C -1.584 -1.527 -0.462
O -1.796 -0.088 1.408
SMILES: COC(=O)COc1cccc(S)c1